# Deprotonation enthalpies of C=C(C)CC(=O)C1CCC1, computed (isolated molecules, 298.15 K, machine-learned potential, ±2 kJ/mol)

| ion formed | atom | deprotonation enthalpy (kJ/mol) |
| --- | --- | --- |
| C=C(C)[CH-]C(=O)C1CCC1 | C | 1480 |
| C=C(C)CC(=O)[C-]1CCC1 | C | 1531 |